**Reaction enthalpies from bond strengths (computed, gas phase, 298.15 K, bond dissociation enthalpies in kcal/mol, ±0.5 kcal/mol)**

OC(Br)COC(F)(F)F + methane, C -> CC(Br)COC(F)(F)F + water, O: ΔH -8.6 kcal/mol
  broken: C-O in OC(Br)COC(F)(F)F 96.6, C-H in methane, C 104.7
  formed: C-C in CC(Br)COC(F)(F)F 91.3, O-H in water, O 118.6

OC(CCF)Oc1ccccc1 + hydrogen fluoride, F -> fluorobenzene, Fc1ccccc1 + OC(O)CCF: ΔH 4.5 kcal/mol
  broken: C-O in OC(CCF)Oc1ccccc1 101.2, F-H in hydrogen fluoride, F 136.3
  formed: C-F in fluorobenzene, Fc1ccccc1 126.6, O-H in OC(O)CCF 106.4

OC(CCl)CCc1ccccc1 + ammonia, N -> Nc1ccc(CCC(O)CCl)cc1 + hydrogen, [H][H]: ΔH 12.1 kcal/mol
  broken: C-H in OC(CCl)CCc1ccccc1 112.9, N-H in ammonia, N 107.2
  formed: C-N in Nc1ccc(CCC(O)CCl)cc1 103.9, H-H in hydrogen, [H][H] 104.1

OC(CCl)CCl + hydrogen chloride, Cl -> OC(CCl)C(Cl)Cl + hydrogen, [H][H]: ΔH 18.6 kcal/mol
  broken: C-H in OC(CCl)CCl 99.0, Cl-H in hydrogen chloride, Cl 103.0
  formed: C-Cl in OC(CCl)C(Cl)Cl 79.3, H-H in hydrogen, [H][H] 104.1